## Length of the C:N bond by substituent (computed, gas phase)

{"substituent": "methylthio", "molecule": "COC(=O)c1cc(SC)on1", "length_of_the_c_n_bond_angstrom": 1.310}
{"substituent": "hydroxymethyl", "molecule": "COC(=O)c1cc(CO)on1", "length_of_the_c_n_bond_angstrom": 1.311}
{"substituent": "tert-butyl", "molecule": "COC(=O)c1cc(C(C)(C)C)on1", "length_of_the_c_n_bond_angstrom": 1.311}
{"substituent": "methoxy", "molecule": "COC(=O)c1cc(OC)on1", "length_of_the_c_n_bond_angstrom": 1.311}
{"substituent": "methyl", "molecule": "COC(=O)c1cc(C)on1", "length_of_the_c_n_bond_angstrom": 1.311}
{"substituent": "isopropyl", "molecule": "COC(=O)c1cc(C(C)C)on1", "length_of_the_c_n_bond_angstrom": 1.311}
{"substituent": "aminomethyl", "molecule": "COC(=O)c1cc(CN)on1", "length_of_the_c_n_bond_angstrom": 1.311}
{"substituent": "acetamido", "molecule": "COC(=O)c1cc(NC(C)=O)on1", "length_of_the_c_n_bond_angstrom": 1.311}
{"substituent": "ethyl", "molecule": "CCc1cc(C(=O)OC)no1", "length_of_the_c_n_bond_angstrom": 1.311}
{"substituent": "cyano", "molecule": "COC(=O)c1cc(C#N)on1", "length_of_the_c_n_bond_angstrom": 1.312}
{"substituent": "bromo", "molecule": "COC(=O)c1cc(Br)on1", "length_of_the_c_n_bond_angstrom": 1.312}
{"substituent": "chloro", "molecule": "COC(=O)c1cc(Cl)on1", "length_of_the_c_n_bond_angstrom": 1.312}
{"substituent": "hydroxy", "molecule": "COC(=O)c1cc(O)on1", "length_of_the_c_n_bond_angstrom": 1.312}
{"substituent": "methylsulfonyl", "molecule": "COC(=O)c1cc(S(C)(=O)=O)on1", "length_of_the_c_n_bond_angstrom": 1.313}
{"substituent": "fluoro", "molecule": "COC(=O)c1cc(F)on1", "length_of_the_c_n_bond_angstrom": 1.313}
{"substituent": "carbamoyl", "molecule": "COC(=O)c1cc(C(N)=O)on1", "length_of_the_c_n_bond_angstrom": 1.313}
{"substituent": "methoxycarbonyl", "molecule": "COC(=O)c1cc(C(=O)OC)on1", "length_of_the_c_n_bond_angstrom": 1.314}
{"substituent": "nitro", "molecule": "COC(=O)c1cc([N+](=O)[O-])on1", "length_of_the_c_n_bond_angstrom": 1.314}
{"substituent": "acetyl", "molecule": "COC(=O)c1cc(C(C)=O)on1", "length_of_the_c_n_bond_angstrom": 1.315}
{"substituent": "formyl", "molecule": "COC(=O)c1cc(C=O)on1", "length_of_the_c_n_bond_angstrom": 1.316}